Bond dissociation enthalpies, computed (isolated molecules, 298.15 K, some bonds left out, machine-learned potential, ±0.6 kcal/mol)

CS(=O)(=O)CNC(=O)C(N)C1CC1

bond	radicals formed	bond dissociation enthalpy (kcal/mol)
N-H	CS(=O)(=O)C[N]C(=O)C(N)C1CC1 + hydrogen atom ([H])	112.3
C-H	CS(=O)(=O)CNC(=O)C(N)C1[CH]C1 + hydrogen atom ([H])	108.8
C-H	CS(=O)(=O)CNC(=O)C(N)[C]1CC1 + hydrogen atom ([H])	105.5
C-H	[CH2]S(=O)(=O)CNC(=O)C(N)C1CC1 + hydrogen atom ([H])	104.1
C-N	[CH2]S(C)(=O)=O + [NH]C(=O)C(N)C1CC1	101.6
N-H	CS(=O)(=O)CNC(=O)C([NH])C1CC1 + hydrogen atom ([H])	100.9
C-N	CS(=O)(=O)C[NH] + NC([C]=O)C1CC1	100.1
C-H	CS(=O)(=O)[CH]NC(=O)C(N)C1CC1 + hydrogen atom ([H])	93.7
C-C	CS(=O)(=O)CNC(=O)[CH]N + [CH]1CC1	85.5
C-C	CS(=O)(=O)CN[C]=O + N[CH]C1CC1	83.9
C-H	CS(=O)(=O)CNC(=O)[C](N)C1CC1 + hydrogen atom ([H])	83.0
C-N	CS(=O)(=O)CNC(=O)[CH]C1CC1 + amino radical ([NH2])	78.7
C-S	methyl radical ([CH3]) + NC(C(=O)NC[S](=O)=O)C1CC1	71.9
C-S	C[S](=O)=O + [CH2]NC(=O)C(N)C1CC1	65.2

CC(=S)OCc1ccc(C(F)(F)F)cc1

bond	radicals formed	bond dissociation enthalpy (kcal/mol)
C-F	CC(=S)OCc1ccc([C](F)F)cc1 + fluorine atom ([F])	118.9
C-H	CC(=S)OCc1c[c]c(C(F)(F)F)cc1 + hydrogen atom ([H])	114.3
C-H	CC(=S)OCc1[c]cc(C(F)(F)F)cc1 + hydrogen atom ([H])	113.6
C-C	CC(=S)OCc1cc[c]cc1 + F[C](F)F	110.3
C-C	[CH2]OC(C)=S + FC(F)(F)c1cc[c]cc1	101.6
C-O	C[C]=S + [O]Cc1ccc(C(F)(F)F)cc1	94.8
C-H	[CH2]C(=S)OCc1ccc(C(F)(F)F)cc1 + hydrogen atom ([H])	91.2
C-C	methyl radical ([CH3]) + FC(F)(F)c1ccc(CO[C]=S)cc1	90.2
C-H	CC(=S)O[CH]c1ccc(C(F)(F)F)cc1 + hydrogen atom ([H])	85.8
C-O	CC([O])=S + [CH2]c1ccc(C(F)(F)F)cc1	50.8

O=C(O)C(O)c1ccc(CCO)[nH]1

bond	radicals formed	bond dissociation enthalpy (kcal/mol)
C-H	O=C(O)C(O)c1[c]cc(CCO)[nH]1 + hydrogen atom ([H])	119.3
C-H	O=C(O)C(O)c1c[c]c(CCO)[nH]1 + hydrogen atom ([H])	119.2
C-C	O=C(O)C(O)c1cc[c][nH]1 + [CH2]CO	112.9
C-O	O=[C]C(O)c1ccc(CCO)[nH]1 + hydroxyl radical ([OH])	110.3
O-H	[O]C(C(=O)O)c1ccc(CCO)[nH]1 + hydrogen atom ([H])	107.8
O-H	[O]CCc1ccc(C(O)C(=O)O)[nH]1 + hydrogen atom ([H])	106.7
C-O	[CH2]Cc1ccc(C(O)C(=O)O)[nH]1 + hydroxyl radical ([OH])	96.1
C-H	O=C(O)C(O)c1ccc(C[CH]O)[nH]1 + hydrogen atom ([H])	96.1
C-C	O=C(O)[CH]O + OCCc1cc[c][nH]1	94.7
N-H	O=C(O)C(O)C1=CC=C(CCO)[N]1 + hydrogen atom ([H])	89.4
C-H	O=C(O)C(O)c1ccc([CH]CO)[nH]1 + hydrogen atom ([H])	87.7
C-C	O=[C]O + O[CH]c1ccc(CCO)[nH]1	76.8
C-C	[CH2]c1ccc(C(O)C(=O)O)[nH]1 + [CH2]O	73.9
C-H	O=C(O)[C](O)c1ccc(CCO)[nH]1 + hydrogen atom ([H])	72.0
C-O	O=C(O)[CH]c1ccc(CCO)[nH]1 + hydroxyl radical ([OH])	69.2